Electron affinities of radicals (computed, isolated molecules, 298.15 K, ±2 kJ/mol):

radical	anion	electron affinity (kJ/mol)
CC(=O)NCC=CC(=O)C[NH]	CC(=O)NCC=CC(=O)C[NH-]	165.5
[CH2]C(=O)NCC=CC(=O)CN(C)C	[CH2-]C(=O)NCC=CC(=O)CN(C)C	166.9
[CH2]C(=O)NCC=CC(=O)CCc1ccccc1	[CH2-]C(=O)NCC=CC(=O)CCc1ccccc1	171.9
[CH2]C(=O)NCC=CC(=O)CF	[CH2-]C(=O)NCC=CC(=O)CF	185.2
[CH2]C(=O)NCC=CC(=O)CC(C)C	[CH2-]C(=O)NCC=CC(=O)CC(C)C	185.9
CC(=O)NCC=CC(=O)[CH]N(C)C	CC(=O)NCC=CC(=O)[CH-]N(C)C	185.9
[CH2]C(=O)NCC=CC(=O)CBr	[CH2-]C(=O)NCC=CC(=O)CBr	186.3
[CH2]C(=O)NCC=CC(=O)CC(C)(C)C	[CH2-]C(=O)NCC=CC(=O)CC(C)(C)C	186.9
[CH2]C(=O)NCC=CC(=O)CN	[CH2-]C(=O)NCC=CC(=O)CN	187.2
CC(=O)NCC=CC(=O)[CH]N	CC(=O)NCC=CC(=O)[CH-]N	189.6
[CH2]C(=O)NCC=CC(=O)CCl	[CH2-]C(=O)NCC=CC(=O)CCl	190.6
[CH2]C(=O)NCC=CC(=O)CO	[CH2-]C(=O)NCC=CC(=O)CO	191.3
[CH2]C(=O)NCC=CC(=O)CCO	[CH2-]C(=O)NCC=CC(=O)CCO	202.5
[CH2]C(=O)NCC=CC(=O)CC#N	[CH2-]C(=O)NCC=CC(=O)CC#N	209.4
CC(=O)NCC=CC(=O)[CH]C(C)(C)C	CC(=O)NCC=CC(=O)[CH-]C(C)(C)C	217.9
[CH2]C(=O)NCC=CC(=O)CC(N)=O	[CH2-]C(=O)NCC=CC(=O)CC(N)=O	225.4
CC(=O)NCC=CC(=O)[CH]O	CC(=O)NCC=CC(=O)[CH-]O	227.4
CC(=O)NCC=CC(=O)C[O]	CC(=O)NCC=CC(=O)C[O-]	249.3
CC(=O)NCC=CC(=O)[CH]C(C)C	CC(=O)NCC=CC(=O)[CH-]C(C)C	250.7
CC(=O)NCC=CC(=O)[CH]F	CC(=O)NCC=CC(=O)[CH-]F	255.9
CC(=O)NCC=CC(=O)[CH]Cl	CC(=O)NCC=CC(=O)[CH-]Cl	263.4
CC(=O)NCC=CC(=O)[CH]Cc1ccccc1	CC(=O)NCC=CC(=O)[CH-]Cc1ccccc1	265.3
CC(=O)NCC=CC(=O)[CH]Br	CC(=O)NCC=CC(=O)[CH-]Br	269.9
CC(=O)NCC=CC(=O)[CH]CO	CC(=O)NCC=CC(=O)[CH-]CO	281.4
CC(=O)[N]CC=CC(=O)CN(C)C	CC(=O)[N-]CC=CC(=O)CN(C)C	290.5
CC(=O)NCC=CC(=O)CC[O]	CC(=O)NCC=CC(=O)CC[O-]	299.3
CC(=O)[N]CC=CC(=O)CF	CC(=O)[N-]CC=CC(=O)CF	299.4
CC(=O)[N]CC=CC(=O)CC(C)C	CC(=O)[N-]CC=CC(=O)CC(C)C	301.9
CC(=O)[N]CC=CC(=O)CCc1ccccc1	CC(=O)[N-]CC=CC(=O)CCc1ccccc1	302.3
CC(=O)[N]CC=CC(=O)CN	CC(=O)[N-]CC=CC(=O)CN	303.1
CC(=O)[N]CC=CC(=O)CO	CC(=O)[N-]CC=CC(=O)CO	304.3
CC(=O)[N]CC=CC(=O)CC(C)(C)C	CC(=O)[N-]CC=CC(=O)CC(C)(C)C	307.4
CC(=O)[N]CC=CC(=O)CBr	CC(=O)[N-]CC=CC(=O)CBr	310.7
CC(=O)[N]CC=CC(=O)CCl	CC(=O)[N-]CC=CC(=O)CCl	311.4
CC(=O)[N]CC=CC(=O)CCO	CC(=O)[N-]CC=CC(=O)CCO	313.3
CC(=O)NCC=CC(=O)[CH]C(N)=O	CC(=O)NCC=CC(=O)[CH-]C(N)=O	324.2
CC(=O)[N]CC=CC(=O)CC#N	CC(=O)[N-]CC=CC(=O)CC#N	327.7
CC(=O)NCC=CC(=O)[CH]C#N	CC(=O)NCC=CC(=O)[CH-]C#N	330.9
CC(=O)[N]CC=CC(=O)CC(N)=O	CC(=O)[N-]CC=CC(=O)CC(N)=O	335.7
CC(=O)NCC=CC(=O)CC([NH])=O	CC(=O)NCC=CC(=O)CC([NH-])=O	364.7